## Calculated reaction enthalpies from bond strengths (isolated molecules, 298.15 K, bond dissociation enthalpies in kJ/mol, from a machine-learned potential, ±2 kJ/mol)

O=S(=O)(NCCl)c1cccc(S)c1 + Cl (hydrogen chloride) -> O=S(=O)(NCCl)c1cccc(Cl)c1 + S (hydrogen sulfide): ΔH 16 kJ/mol
  broken: C-S in O=S(=O)(NCCl)c1cccc(S)c1 369, Cl-H in Cl (hydrogen chloride) 431
  formed: C-Cl in O=S(=O)(NCCl)c1cccc(Cl)c1 404, S-H in S (hydrogen sulfide) 380

O=S(=O)(NCF)c1cccc(CO)c1 + Cl (hydrogen chloride) -> O=S(=O)(NC(F)Cl)c1cccc(CO)c1 + [H][H] (hydrogen): ΔH 69 kJ/mol
  broken: C-H in O=S(=O)(NCF)c1cccc(CO)c1 418, Cl-H in Cl (hydrogen chloride) 431
  formed: C-Cl in O=S(=O)(NC(F)Cl)c1cccc(CO)c1 345, H-H in [H][H] (hydrogen) 435